Calculated tautomeric equilibria (gas phase, 298.15 K, ±0.5 kcal/mol)

| tautomer A | tautomer B | ΔH (A to B) (kcal/mol) | ΔG (A to B) (kcal/mol) | B at equilibrium (%) |
| --- | --- | --- | --- | --- |
| C=CC1C=C(O)N(S(C)(=O)=O)C1 | C=CC1CC(=O)N(S(C)(=O)=O)C1 | -19.7 | -20.0 | >99 |
| C=CC1C=C(O)N(SC)C1 | C=CC1CC(=O)N(SC)C1 | -23.8 | -24.0 | >99 |
| C=CC1C=C(O)N(c2ccccc2)C1 | C=CC1CC(=O)N(c2ccccc2)C1 | -28.3 | -28.1 | >99 |
| C=CN1CC(C#N)C=C1O | C=CN1CC(C#N)CC1=O | -25.8 | -25.6 | >99 |
| C=CN1CC(=C(O)O)C=C1O | C=CN1CC(C(=O)O)CC1=O | -47.9 | -46.7 | >99 |
| C=CN1CC(=C(O)O)CC1=O | C=CN1CC(C(=O)O)CC1=O | -23.5 | -22.8 | >99 |
| C=CN1CC(C(=O)O)C=C1O | C=CN1CC(C(=O)O)CC1=O | -25.8 | -25.5 | >99 |
| C=CN1CC(=C(O)OC)CC1=O | C=CN1CC(C(=O)OC)CC1=O | -26.4 | -25.8 | >99 |
| C=CN1CC(=C(O)OC)C=C1O | C=CN1CC(C(=O)OC)CC1=O | -50.0 | -48.9 | >99 |
| C=CN1CC(C(=O)OC)C=C1O | C=CN1CC(C(=O)OC)CC1=O | -26.2 | -25.9 | >99 |
| C=CN1CC(C(C)(C)C)C=C1O | C=CN1CC(C(C)(C)C)CC1=O | -26.2 | -26.1 | >99 |
| C=CN1CC(C(F)(F)F)C=C1O | C=CN1CC(C(F)(F)F)CC1=O | -25.3 | -25.1 | >99 |